Conformers (calculated, gas phase, atoms numbered as in the SMILES, hydrogens last, from a machine-learned potential, ±0.4 kJ/mol)

O[C@@H]1O[C@H]1OC(F)(F)F:

| conformer | shape | ΔE (kJ/mol) |
| --- | --- | --- |
| 1 | H10-O1-C2-O3 -89°; O3-C4-O5-C6 -92°; C4-O5-C6-F7 59° | 0.0 |
| 2 | H10-O1-C2-O3 -89°; O3-C4-O5-C6 166°; C4-O5-C6-F7 179° | 4.8 |

12
O[C@@H]1O[C@H]1OC(F)(F)F conformer 1, 0.0 kJ/mol
O 2.1607 -1.1832 -1.0473
C 1.1641 -1.0516 -0.1210
O -0.1746 -1.3259 -0.5510
C 0.2025 0.0071 -0.3071
O -0.3216 0.5967 0.8465
C -1.4804 1.2685 0.6677
F -2.4486 0.4905 0.1947
F -1.8508 1.7527 1.8353
F -1.3401 2.2838 -0.1888
H 2.4774 -2.0893 -1.0390
H 1.3780 -1.4089 0.8789
H 0.2336 0.6598 -1.1689

12
O[C@@H]1O[C@H]1OC(F)(F)F conformer 2, 4.8 kJ/mol
O -0.7035 -0.1571 -2.3127
C -0.0291 -0.6448 -1.2311
O -0.6667 -1.6933 -0.4810
C -0.5977 -0.4259 0.0832
O 0.2455 -0.3925 1.2101
C 0.5862 0.8424 1.6213
F 1.3451 0.7251 2.6907
F 1.2652 1.5149 0.6882
F -0.4790 1.5852 1.9336
H -0.4738 -0.6755 -3.0872
H 1.0397 -0.7813 -1.3365
H -1.5318 0.1029 0.2216

COC(=O)C1=NCCO1:

| conformer | shape | ΔE (kJ/mol) |
| --- | --- | --- |
| 1 | C1-O2-C3-O4 0°; O2-C3-C5-N6 6° | 0.0 |
| 2 | C1-O2-C3-O4 -173°; O2-C3-C5-N6 44° | 26.5 |

16
COC(=O)C1=NCCO1 conformer 1, 0.0 kJ/mol
C 2.8666 -1.1270 -1.1527
O 1.8668 -0.4640 -0.3688
C 0.6285 -0.6390 -0.8199
O 0.3245 -1.2838 -1.7873
C -0.3729 0.0775 0.0351
N -0.1000 0.8550 0.9988
C -1.3961 1.3327 1.5003
C -2.4446 0.5932 0.6490
O -1.6580 -0.1526 -0.3061
H 3.8067 -0.9164 -0.6579
H 2.8672 -0.7374 -2.1670
H 2.6735 -2.1960 -1.1800
H -1.4435 2.4138 1.3820
H -1.4776 1.1070 2.5612
H -3.1037 1.2544 0.0936
H -3.0374 -0.1174 1.2197

16
COC(=O)C1=NCCO1 conformer 2, 26.5 kJ/mol
C 0.7298 -0.7585 -2.3236
O -0.7025 -0.6729 -2.3048
C -1.3684 -0.4009 -1.1811
O -2.5640 -0.4594 -1.1406
C -0.5972 0.0320 0.0387
N 0.3498 0.8765 0.0503
C 0.6364 1.1310 1.4711
C -0.2171 0.0990 2.2250
O -1.0716 -0.4607 1.2008
H 0.9677 -1.1911 -3.2888
H 1.1738 0.2248 -2.2190
H 1.0891 -1.4114 -1.5313
H 1.7011 1.0189 1.6611
H 0.3563 2.1572 1.7035
H -0.8543 0.5284 2.9917
H 0.3709 -0.7131 2.6472

C[C@@H]1[C@@H](N)C[C@@H]2[C@]1(/C=N\O)CN[C@]2(CCO)OC(F)(F)F:

| conformer | shape | ΔE (kJ/mol) |
| --- | --- | --- |
| 1 | C2-C3-N4-H27 -63°; C6-C7-C8-N9 -179°; C8-N9-O10-H33 -179°; N12-C13-C14-C15 174°; C13-C14-C15-O16 -83° | 0.0 |
| 2 | C2-C3-N4-H27 64°; C6-C7-C8-N9 -180°; C8-N9-O10-H33 -180°; N12-C13-C14-C15 172°; C13-C14-C15-O16 -85° | 0.2 |
| 3 | C2-C3-N4-H27 -63°; C6-C7-C8-N9 -178°; C8-N9-O10-H33 -180°; N12-C13-C14-C15 -32°; C13-C14-C15-O16 74°; hydrogen bond O16-H···N12 2.08 Å | 0.4 |
| 4 | C2-C3-N4-H27 56°; C6-C7-C8-N9 -179°; C8-N9-O10-H33 180°; N12-C13-C14-C15 63°; C13-C14-C15-O16 77° | 2.8 |
| 5 | C2-C3-N4-H27 56°; C6-C7-C8-N9 179°; C8-N9-O10-H33 179°; N12-C13-C14-C15 53°; C13-C14-C15-O16 -75°; hydrogen bond N12-H···O16 2.13 Å | 4.9 |

C[C@@H]1[C@H](N)C[C@@H]2[C@@]1(/C=N/O)CN[C@]2(CCO)OC(F)(F)F:

| conformer | shape | ΔE (kJ/mol) |
| --- | --- | --- |
| 1 | C2-C3-N4-H27 67°; C6-C7-C8-N9 132°; C8-N9-O10-H33 178°; N12-C13-C14-C15 58°; C13-C14-C15-O16 -65°; hydrogen bond O16-H···N12 2.06 Å | 0.0 |
| 2 | C2-C3-N4-H27 67°; C6-C7-C8-N9 138°; C8-N9-O10-H33 179°; N12-C13-C14-C15 172°; C13-C14-C15-O16 176° | 13.9 |
| 3 | C2-C3-N4-H27 173°; C6-C7-C8-N9 139°; C8-N9-O10-H33 179°; N12-C13-C14-C15 60°; C13-C14-C15-O16 -63°; hydrogen bond O16-H···N12 2.03 Å | 15.1 |
| 4 | C2-C3-N4-H27 167°; C6-C7-C8-N9 116°; C8-N9-O10-H33 -178°; N12-C13-C14-C15 -166°; C13-C14-C15-O16 -66° | 16.2 |
| 5 | C2-C3-N4-H27 71°; C6-C7-C8-N9 130°; C8-N9-O10-H33 179°; N12-C13-C14-C15 -49°; C13-C14-C15-O16 -174° | 21.1 |

Cc1cccc2ncnc(C(C)(C)C)c12:

| conformer | shape | ΔE (kJ/mol) |
| --- | --- | --- |
| 1 | N9-C10-C11-C12 98° | 0.0 |
| 2 | N9-C10-C11-C12 151° | 3.5 |

OCC[P@@H]CO:

| conformer | shape | ΔE (kJ/mol) |
| --- | --- | --- |
| 1 | H7-O1-C2-C3 178°; O1-C2-C3-P4 -67°; C2-C3-P4-C5 88°; C3-P4-C5-O6 -86°; P4-C5-O6-H15 56°; hydrogen bond O6-H···O1 1.90 Å | 0.0 |
| 2 | H7-O1-C2-C3 68°; O1-C2-C3-P4 -76°; C2-C3-P4-C5 74°; C3-P4-C5-O6 -85°; P4-C5-O6-H15 -57°; hydrogen bond O1-H···O6 1.91 Å | 0.3 |
| 3 | H7-O1-C2-C3 63°; O1-C2-C3-P4 -74°; C2-C3-P4-C5 80°; C3-P4-C5-O6 -86°; P4-C5-O6-H15 179°; hydrogen bond O1-H···O6 1.91 Å | 4.2 |
| 4 | H7-O1-C2-C3 34°; O1-C2-C3-P4 -91°; C2-C3-P4-C5 55°; C3-P4-C5-O6 42°; P4-C5-O6-H15 54°; hydrogen bond O1-H···O6 1.92 Å | 7.3 |
| 5 | H7-O1-C2-C3 -57°; O1-C2-C3-P4 65°; C2-C3-P4-C5 90°; C3-P4-C5-O6 47°; P4-C5-O6-H15 61° | 7.8 |

15
OCC[P@@H]CO conformer 1, 0.0 kJ/mol
O 0.3682 -0.4031 -1.6653
C 0.8020 -1.3357 -0.6716
C 0.0187 -1.0765 0.5961
P 0.4146 0.5623 1.3774
C -0.7850 1.6895 0.5125
O -0.2866 2.1774 -0.7128
H 0.8833 -0.5403 -2.4618
H 0.6200 -2.3526 -1.0248
H 1.8716 -1.2145 -0.4845
H 0.2932 -1.8421 1.3243
H -1.0498 -1.1756 0.3959
H -0.4010 0.3675 2.5169
H -0.9391 2.5513 1.1610
H -1.7496 1.1871 0.3829
H -0.0605 1.4051 -1.2461

15
OCC[P@@H]CO conformer 2, 0.3 kJ/mol
O 0.4549 1.4778 1.1840
C 1.1805 0.2699 1.2622
C 1.2797 -0.4605 -0.0743
P -0.2801 -1.3253 -0.5561
C -1.3750 0.0855 -1.0543
O -2.0272 0.6440 0.0895
H -0.4727 1.2777 1.0039
H 2.1820 0.5470 1.5882
H 0.7603 -0.3981 2.0225
H 1.6007 0.2417 -0.8446
H 2.0391 -1.2427 0.0078
H 0.0949 -1.6856 -1.8697
H -0.8130 0.9019 -1.5022
H -2.1063 -0.2745 -1.7807
H -2.5178 -0.0588 0.5237

15
OCC[P@@H]CO conformer 3, 4.2 kJ/mol
O 1.3333 0.5870 -1.2785
C 1.7774 -0.2481 -0.2299
C 0.6762 -1.1420 0.3289
P -0.5430 -0.2298 1.3804
C -1.6307 0.5640 0.1093
O -1.0216 1.8043 -0.2613
H 0.6597 1.1883 -0.9354
H 2.5603 -0.8710 -0.6596
H 2.2259 0.3385 0.5790
H 1.1292 -1.8878 0.9877
H 0.1855 -1.6700 -0.4899
H -1.4247 -1.3133 1.5955
H -2.6058 0.7373 0.5695
H -1.7565 -0.0799 -0.7637
H -1.5653 2.2224 -0.9321

15
OCC[P@@H]CO conformer 4, 7.3 kJ/mol
O -1.3228 1.2707 0.8058
C -1.6687 -0.0107 0.3213
C -0.5702 -1.0520 0.5381
P 0.6055 -1.1703 -0.8903
C 1.1826 0.5763 -1.0570
O 1.4629 1.2816 0.1509
H -0.3755 1.4100 0.6860
H -1.9375 0.0378 -0.7415
H -2.5640 -0.3089 0.8646
H -1.0183 -2.0426 0.6289
H -0.0647 -0.8363 1.4788
H 1.7380 -1.6350 -0.1780
H 2.0512 0.5718 -1.7199
H 0.3987 1.1458 -1.5550
H 2.0828 0.7615 0.6672